# Bonds broken and formed (calculated, isolated molecules, 298.15 K, bond dissociation enthalpies in kJ/mol, ±2 kJ/mol)

[O-][N+]#Cc1ccc(C(F)(F)F)cc1 + S (hydrogen sulfide) → [O-][N+]#CS + FC(F)(F)c1ccccc1 (trifluoromethylbenzene): ΔH 44 kJ/mol
  broken: C-C in [O-][N+]#Cc1ccc(C(F)(F)F)cc1 460, S-H in S (hydrogen sulfide) 380
  formed: C-S in [O-][N+]#CS 323, C-H in FC(F)(F)c1ccccc1 (trifluoromethylbenzene) 473

CC(=O)C(N)C(=O)NCC(F)(F)F + N (ammonia) → CC(=O)C(N)C(=O)NCN + FC(F)F (fluoroform): ΔH 45 kJ/mol
  broken: C-C in CC(=O)C(N)C(=O)NCC(F)(F)F 386, N-H in N (ammonia) 449
  formed: C-N in CC(=O)C(N)C(=O)NCN 344, C-H in FC(F)F (fluoroform) 446